Tautomeric equilibria, computed (isolated molecules, 298.15 K, ±0.5 kcal/mol)

| tautomer A | tautomer B | ΔH (A to B) (kcal/mol) | ΔG (A to B) (kcal/mol) |
| --- | --- | --- | --- |
| C=C(O)NC=C(O)NCN(C)C | CC(=O)NCC(=O)NCN(C)C | -48.7 | -49.1 |
| CC(O)=NCC(O)=NCN(C)C | CC(=O)NCC(=O)NCN(C)C | -22.5 | -23.8 |
| CC(O)=NCC(=O)NCN(C)C | CC(=O)NCC(=O)NCN(C)C | -12.7 | -13.4 |
| CC(=O)NCC(O)=NCN(C)C | CC(=O)NCC(=O)NCN(C)C | -10.4 | -10.3 |